## Effects of one substituent, calculated (gas phase, 298.15 K, from a machine-learned potential, ±0.5 kcal/mol)

### Bond dissociation enthalpy

substituent	molecule	product	bond dissociation enthalpy (kcal/mol)
benzyl	COC(=O)CN(C)C(=O)CCc1ccccc1	COC(=O)[CH]N(C)C(=O)CCc1ccccc1 + [H]	87.1
phenyl	COC(=O)CN(C)C(=O)Cc1ccccc1	COC(=O)[CH]N(C)C(=O)Cc1ccccc1 + [H]	87.4
chloromethyl	COC(=O)CN(C)C(=O)CCCl	COC(=O)[CH]N(C)C(=O)CCCl + [H]	87.5
hydroxymethyl	COC(=O)CN(C)C(=O)CCO	COC(=O)[CH]N(C)C(=O)CCO + [H]	87.6
tert-butyl	COC(=O)CN(C)C(=O)CC(C)(C)C	COC(=O)[CH]N(C)C(=O)CC(C)(C)C + [H]	87.8
dimethylamino	COC(=O)CN(C)C(=O)CN(C)C	COC(=O)[CH]N(C)C(=O)CN(C)C + [H]	88.0
methyl	CCC(=O)N(C)CC(=O)OC	CCC(=O)N(C)[CH]C(=O)OC + [H]	88.0
methoxy	COCC(=O)N(C)CC(=O)OC	COCC(=O)N(C)[CH]C(=O)OC + [H]	88.0
fluoro	COC(=O)CN(C)C(=O)CF	COC(=O)[CH]N(C)C(=O)CF + [H]	88.3
carbamoyl	COC(=O)CN(C)C(=O)CC(N)=O	COC(=O)[CH]N(C)C(=O)CC(N)=O + [H]	89.3
bromo	COC(=O)CN(C)C(=O)CBr	COC(=O)[CH]N(C)C(=O)CBr + [H]	89.4
carboxy	COC(=O)CN(C)C(=O)CC(=O)O	COC(=O)[CH]N(C)C(=O)CC(=O)O + [H]	90.3

### Deprotonation enthalpy

substituent	molecule	product	deprotonation enthalpy (kcal/mol)
nitro	O=[N+]([O-])CCc1cccc(CO)c1	O=[N+]([O-])[CH-]Cc1cccc(CO)c1	349.1
formyl	O=CCCc1cccc(CO)c1	O=C[CH-]Cc1cccc(CO)c1	353.3
acetyl	CC(=O)CCc1cccc(CO)c1	CC(=O)[CH-]Cc1cccc(CO)c1	356.3
carboxy	O=C(O)CCc1cccc(CO)c1	O=C(O)[CH-]Cc1cccc(CO)c1	360.8
methylsulfonyl	CS(=O)(=O)CCc1cccc(CO)c1	CS(=O)(=O)[CH-]Cc1cccc(CO)c1	363.3
methoxycarbonyl	COC(=O)CCc1cccc(CO)c1	COC(=O)[CH-]Cc1cccc(CO)c1	363.9
cyano	N#CCCc1cccc(CO)c1	N#C[CH-]Cc1cccc(CO)c1	364.7
carbamoyl	NC(=O)CCc1cccc(CO)c1	NC(=O)[CH-]Cc1cccc(CO)c1	366.7

substituent	molecule	product	deprotonation enthalpy (kcal/mol)
dihydroxyboryl	O=C(O)C(NF)B(O)O	O=C([O-])C(NF)B(O)O	321.2
difluoromethyl	O=C(O)C(NF)C(F)F	O=C([O-])C(NF)C(F)F	322.6
methoxy	COC(NF)C(=O)O	COC(NF)C(=O)[O-]	327.1
phenyl	O=C(O)C(NF)c1ccccc1	O=C([O-])C(NF)c1ccccc1	329.0
cyclobutyl	O=C(O)C(NF)C1CCC1	O=C([O-])C(NF)C1CCC1	331.5
H	O=C(O)CNF	O=C([O-])CNF	333.1